Relaxed molecules, calculated positions (Å). Atoms in the order of the SMILES, hydrogens last

atom x y z
C1 -1.124 -2.876 2.828
C2 -0.071 -3.317 2.137
C3 0.579 -2.548 1.066
C4 1.671 -3.075 0.382
C5 2.225 -2.287 -0.614
N6 1.755 -1.083 -0.924
C7 0.699 -0.655 -0.210
C8 0.164 0.681 -0.536
C9 0.743 1.456 -1.542
C10 0.242 2.708 -1.852
C11 -0.859 3.223 -1.161
N12 -1.328 4.505 -1.431
C13 -1.441 2.450 -0.153
C14 -0.936 1.198 0.152
N15 0.096 -1.337 0.767
H16 -1.551 -1.907 2.617
H17 -1.566 -3.478 3.607
H18 0.357 -4.288 2.349
H19 2.066 -4.052 0.617
H20 3.076 -2.631 -1.188
H21 1.594 1.062 -2.079
H22 0.707 3.301 -2.630
H23 -1.126 4.844 -2.356
H24 -2.286 4.667 -1.173
H25 -2.291 2.838 0.393
H26 -1.391 0.603 0.931

Bonds of each atom but hydrogen, with their lengths:
C1: C2 1.334, H16 1.080, H17 1.079
C2: C1 1.334, C3 1.470, H18 1.082
C3: C2 1.470, C4 1.392, N15 1.338
C4: C3 1.392, C5 1.386, H19 1.080
C5: C4 1.386, N6 1.329, H20 1.083
N6: C5 1.329, C7 1.345
C7: N6 1.345, C8 1.476, N15 1.335
C8: C7 1.476, C9 1.396, C14 1.397
C9: C8 1.396, C10 1.384, H21 1.081
C10: C9 1.384, C11 1.398, H22 1.083
C11: C10 1.398, N12 1.392, C13 1.397
N12: C11 1.392, H23 1.006, H24 1.005
C13: C11 1.397, C14 1.384, H25 1.082
C14: C8 1.397, C13 1.384, H26 1.081
N15: C3 1.338, C7 1.335

Double bond: C1=C2
Aromatic bonds: C3:C4, C3:N15, C4:C5, C5:N6, N6:C7, C7:N15, C8:C9, C8:C14, C9:C10, C10:C11, C11:C13, C13:C14

SMILES: C=Cc1ccnc(-c2ccc(N)cc2)n1


atom x y z
C1 -2.678 -0.356 2.500
C2 -2.173 -0.434 1.273
C3 -0.705 -0.443 1.004
N4 -0.345 0.584 0.096
C5 0.867 1.193 0.102
C6 1.293 2.073 -0.835
C7 0.471 2.424 -1.985
N8 1.023 3.299 -2.873
O9 -0.653 1.957 -2.188
O10 -0.417 -1.758 0.444
C11 0.848 -2.196 0.599
C12 1.052 -3.506 -0.099
O13 1.696 -1.594 1.209
H14 -2.035 -0.305 3.369
H15 -3.745 -0.339 2.668
H16 -2.818 -0.488 0.405
H17 -0.128 -0.338 1.920
H18 -0.919 0.784 -0.718
H19 1.507 0.928 0.932
H20 2.272 2.512 -0.723
H21 1.858 3.804 -2.646
H22 0.432 3.646 -3.605
H23 1.981 -3.953 0.236
H24 0.213 -4.171 0.087
H25 1.103 -3.324 -1.171

Bonds of each atom but hydrogen, with their lengths:
C1: C2 1.329, H14 1.082, H15 1.080
C2: C1 1.329, C3 1.492, H16 1.083
C3: C2 1.492, N4 1.417, O10 1.458, H17 1.088
N4: C3 1.417, C5 1.356, H18 1.016
C5: N4 1.356, C6 1.354, H19 1.081
C6: C5 1.354, C7 1.456, H20 1.079
C7: C6 1.456, N8 1.363, O9 1.234
N8: C7 1.363, H21 1.002, H22 1.003
O9: C7 1.234
O10: C3 1.458, C11 1.348
C11: O10 1.348, C12 1.498, O13 1.206
C12: C11 1.498, H23 1.084, H24 1.087, H25 1.089
O13: C11 1.206

Double bonds: C1=C2, C5=C6, C7=O9, C11=O13

C3 [C@H]: H17, N4, O10 anticlockwise seen from C2
C5=C6 Z: N4 and C7 on the same side

SMILES: C=C[C@H](N/C=C\C(N)=O)OC(C)=O